Relaxed molecules, calculated positions (Å). Atoms in the order of the SMILES, hydrogens last

22
C9H10O3
C 3.112 2.441 0.785
C 1.768 1.867 0.464
O 0.879 2.425 -0.115
O 1.684 0.590 0.934
C 0.497 -0.104 0.711
C -0.187 -0.574 1.816
C -1.344 -1.326 1.622
C -1.799 -1.591 0.340
C -1.098 -1.113 -0.771
C -1.605 -1.391 -2.160
O -2.943 -0.956 -2.349
C 0.057 -0.365 -0.580
H 3.259 2.448 1.862
H 3.175 3.450 0.392
H 3.890 1.817 0.349
H 0.185 -0.354 2.806
H -1.886 -1.701 2.478
H -2.703 -2.164 0.187
H -1.625 -2.463 -2.348
H -0.937 -0.933 -2.893
H -2.986 -0.028 -2.106
H 0.606 0.025 -1.425

Bonds of each atom but hydrogen, with their lengths:
C1: C2 1.496, H13 1.087, H14 1.085, H15 1.088
C2: C1 1.496, O3 1.199, O4 1.363
O3: C2 1.199
O4: C2 1.363, C5 1.393
C5: O4 1.393, C6 1.382, C12 1.389
C6: C5 1.382, C7 1.393, H16 1.080
C7: C6 1.393, C8 1.386, H17 1.080
C8: C7 1.386, C9 1.398, H18 1.081
C9: C8 1.398, C10 1.505, C12 1.389
C10: C9 1.505, O11 1.420, H19 1.089, H20 1.092
O11: C10 1.420, H21 0.960
C12: C5 1.389, C9 1.389, H22 1.081

Double bond: C2=O3
Aromatic bonds: C5:C6, C5:C12, C6:C7, C7:C8, C8:C9, C9:C12

SMILES: CC(=O)Oc1cccc(CO)c1


19
C8H9BS
C -1.489 -3.677 0.165
C -0.485 -2.624 0.236
C 0.351 -1.743 0.294
B 1.413 -0.669 0.353
C 1.685 0.265 -0.881
C 0.684 1.336 -0.532
C 0.766 2.267 0.474
C -0.398 3.075 0.582
C -1.354 2.734 -0.332
S -0.842 1.435 -1.322
H -1.688 -4.097 1.148
H -1.147 -4.477 -0.489
H -2.420 -3.286 -0.242
H 1.995 -0.469 1.372
H 2.684 0.692 -0.908
H 1.448 -0.181 -1.844
H 1.636 2.369 1.105
H -0.519 3.871 1.299
H -2.323 3.180 -0.479

Bonds of each atom but hydrogen, with their lengths:
C1: C2 1.457, H11 1.087, H12 1.088, H13 1.089
C2: C1 1.457, C3 1.216
C3: C2 1.216, B4 1.512
B4: C3 1.512, C5 1.571, H14 1.190
C5: B4 1.571, C6 1.507, H15 1.087, H16 1.087
C6: C5 1.507, C7 1.373, S10 1.721
C7: C6 1.373, C8 1.421, H17 1.080
C8: C7 1.421, C9 1.366, H18 1.078
C9: C8 1.366, S10 1.712, H19 1.077
S10: C6 1.721, C9 1.712

Triple bond: C2#C3
Aromatic bonds: C6:C7, C6:S10, C7:C8, C8:C9, C9:S10

SMILES: CC#CBCc1cccs1